Geometry and vibrations of FCC#CC1CCC1, C7H9F, computed (isolated molecules, Å, at the energy minimum)

Harmonic vibrations (cm^-1): 13, 68, 103, 157, 264, 270, 396, 492, 560, 599, 734, 791, 884, 921, 940, 952, 1007, 1034, 1039, 1050, 1134, 1198, 1207, 1245, 1248, 1260, 1275, 1277, 1282, 1371, 1411, 1486, 1493, 1510, 1518, 2309, 3067, 3068, 3072, 3074, 3078, 3114, 3126, 3136, 3146
Zero-point energy: 373 kJ/mol
Entropy at 298.15 K (vibrations below 60 cm^-1 counted as 60): 381.7 J/(mol K)
Rotational constants (GHz): 6.035, 0.762, 0.759

17
FCC#CC1CCC1
H -0.800 3.071 -2.564
H 1.631 -1.769 2.229
C 0.348 0.032 1.747
F 0.879 2.207 -3.241
C 0.625 -1.474 1.943
C -0.482 1.222 -1.609
C -0.543 0.515 -0.631
H -0.088 -1.921 2.634
C -0.551 -0.342 0.540
H -0.382 -2.581 0.230
H -1.012 1.646 -3.601
H 1.237 0.557 1.402
H -1.576 -0.502 0.875
C -0.426 2.073 -2.789
H -0.111 0.588 2.560
H 1.051 -1.622 -0.200
C 0.201 -1.698 0.476